**Computed tautomers (gas phase, 298.15 K, from a machine-learned potential, ±1.7 kJ/mol)**

tautomer A	tautomer B	ΔH (A to B) (kJ/mol)	ΔG (A to B) (kJ/mol)
CC(C)(CC#N)C(N)=O	CC(C)(CC#N)C(=N)O	48	51